## Conformers, calculated (isolated molecules, atoms numbered as in the SMILES, hydrogens last, ±0.1 kcal/mol)

### CC(C)(C)c1ccccc1[Si](C)(C)CC(=O)O

conformer: shape, relative energy (kcal/mol)
1: C1-C2-C5-C6 -106°; C9-C10-Si11-C12 17°; C10-Si11-C14-C15 27°; Si11-C14-C15-O16 -104°; C14-C15-O17-H39 -176°, 0.00
2: C1-C2-C5-C6 -130°; C9-C10-Si11-C12 -138°; C10-Si11-C14-C15 151°; Si11-C14-C15-O16 -95°; C14-C15-O17-H39 -178°, 0.31
3: C1-C2-C5-C6 4°; C9-C10-Si11-C12 157°; C10-Si11-C14-C15 42°; Si11-C14-C15-O16 -116°; C14-C15-O17-H39 -178°, 0.64
4: C1-C2-C5-C6 5°; C9-C10-Si11-C12 154°; C10-Si11-C14-C15 160°; Si11-C14-C15-O16 -98°; C14-C15-O17-H39 -179°, 0.92

### NS(=O)(=O)c1ccc2c(OC(F)(F)F)ncnc2n1

1: H20-N1-S2-O3 -175°; N1-S2-C5-C6 -170°; C8-C9-O10-C11 179°; C9-O10-C11-F12 -180°, 0.00
2: H20-N1-S2-O3 -15°; N1-S2-C5-C6 132°; C8-C9-O10-C11 180°; C9-O10-C11-F12 -180°, 1.71

### CCc1c[nH]c(C(=O)OC)n1

1: C1-C2-C3-C4 -116°; N5-C6-C7-O8 1°; C6-C7-O9-C10 -180°, 0.00
2: C1-C2-C3-C4 -116°; N5-C6-C7-O8 180°; C6-C7-O9-C10 180°, 1.89
3: C1-C2-C3-C4 0°; N5-C6-C7-O8 -179°; C6-C7-O9-C10 -180°, 2.11

### COC(=O)C1(C(=O)OC)[C@H](CN)CCC[C@H]1SC

1: C1-O2-C3-O4 -3°; O2-C3-C5-C6 53°; C3-C5-C6-O7 -130°; C5-C6-O8-C9 -179°; C5-C10-C11-N12 160°; C3 on C5 equatorial; C6 on C5 axial; C11 on C10 equatorial; S17 on C16 axial, 0.00
2: C1-O2-C3-O4 -1°; O2-C3-C5-C6 20°; C3-C5-C6-O7 -98°; C5-C6-O8-C9 -178°; C5-C10-C11-N12 80°; C3 on C5 equatorial; C6 on C5 axial; C11 on C10 axial; S17 on C16 equatorial; hydrogen bond N12-H···O4 2.19 Å, 2.15
3: C1-O2-C3-O4 3°; O2-C3-C5-C6 -118°; C3-C5-C6-O7 36°; C5-C6-O8-C9 -176°; C5-C10-C11-N12 -75°; C3 on C5 equatorial; C6 on C5 axial; C11 on C10 equatorial; S17 on C16 axial; hydrogen bond N12-H···O7 2.26 Å, 2.73
4: C1-O2-C3-O4 3°; O2-C3-C5-C6 -118°; C3-C5-C6-O7 39°; C5-C6-O8-C9 -179°; C5-C10-C11-N12 166°; C3 on C5 equatorial; C6 on C5 axial; C11 on C10 equatorial; S17 on C16 axial, 3.40
5: C1-O2-C3-O4 6°; O2-C3-C5-C6 -167°; C3-C5-C6-O7 -142°; C5-C6-O8-C9 177°; C5-C10-C11-N12 59°, 4.02